**Calculated conformers (gas phase, atoms numbered as in the SMILES, hydrogens last, machine-learned potential, ±0.004 eV)**

COC/C=C/[C@@H]1C[C@@H]1C=O:

conformer: shape | relative energy (eV)
1: C1-O2-C3-C4 -180°; O2-C3-C4-C5 1°; C4-C5-C6-C7 -27°; C7-C8-C9-O10 145° | 0.000
2: C1-O2-C3-C4 -69°; O2-C3-C4-C5 126°; C4-C5-C6-C7 114°; C7-C8-C9-O10 151° | 0.054
3: C1-O2-C3-C4 69°; O2-C3-C4-C5 -123°; C4-C5-C6-C7 113°; C7-C8-C9-O10 151° | 0.060
4: C1-O2-C3-C4 -74°; O2-C3-C4-C5 -116°; C4-C5-C6-C7 -27°; C7-C8-C9-O10 146° | 0.063
5: C1-O2-C3-C4 -176°; O2-C3-C4-C5 -123°; C4-C5-C6-C7 115°; C7-C8-C9-O10 150° | 0.065

COC/C=C\[C@@H]1C[C@@H]1C=O:

1: C1-O2-C3-C4 175°; O2-C3-C4-C5 -117°; C4-C5-C6-C7 128°; C7-C8-C9-O10 147° | 0.000
2: C1-O2-C3-C4 178°; O2-C3-C4-C5 144°; C4-C5-C6-C7 143°; C7-C8-C9-O10 154° | 0.039
3: C1-O2-C3-C4 -172°; O2-C3-C4-C5 25°; C4-C5-C6-C7 130°; C7-C8-C9-O10 154° | 0.050
4: C1-O2-C3-C4 68°; O2-C3-C4-C5 43°; C4-C5-C6-C7 144°; C7-C8-C9-O10 -21° | 0.080